## Heats of reaction (calculated, gas phase, 298.15 K, from a machine-learned potential, ±1.9 kJ/mol)

| reaction | heat of reaction (kJ/mol) |
| --- | --- |
| CC(O)C(O)Cl -> CC(O)C(=O)Cl + hydrogen ([H][H]) | 61.7 |
| CC(O)C(O)Cl + methane (C) -> 2-propanol (CC(C)O) + OCCl | 41.6 |
| CC(O)C(O)Cl + chlorine (ClCl) -> CC(O)C(O)(Cl)Cl + hydrogen chloride (Cl) | -113.5 |
| CC(O)C(O)Cl -> CC(=O)C(O)Cl + hydrogen ([H][H]) | 72.9 |
| CC(O)C(O)Cl -> C=CC(O)Cl + water (O) | 69.4 |
| CC(O)C(O)Cl + water (O) -> CC(O)C(O)O + hydrogen chloride (Cl) | -0.8 |
| CC(O)C(O)Cl + methane (C) -> CC(O)Cl + ethanol (CCO) | 35.5 |
| CC(O)C(O)Cl -> CC(O)=CCl + water (O) | 38.7 |